## Conformers of N[C@@H]1CCC(=O)[C@@H](CO)C1 (calculated, isolated molecules, atoms numbered as in the SMILES, hydrogens last, ±0.1 kcal/mol)

conformer: shape | energy above the lowest (kcal/mol)
- 1: H11-N1-C2-C3 -174°; C5-C7-C8-O9 -62°; C7-C8-O9-H21 66°; hydrogen bond O9-H···O6 2.13 Å | 0.00
- 2: H11-N1-C2-C3 -63°; C5-C7-C8-O9 -175°; C7-C8-O9-H21 -79° | 1.90
- 3: H11-N1-C2-C3 -171°; C5-C7-C8-O9 58°; C7-C8-O9-H21 -72°; hydrogen bond O9-H···O6 2.25 Å | 2.05
- 4: H11-N1-C2-C3 -176°; C5-C7-C8-O9 -175°; C7-C8-O9-H21 179° | 2.49
- 5: H11-N1-C2-C3 179°; C5-C7-C8-O9 -178°; C7-C8-O9-H21 68° | 3.14